Calculated geometry and vibrations (gas phase, Å, at the energy minimum)

N[C@](O)(CCl)Cc1ccc(Cl)cc1, C9H11Cl2NO:

24
N[C@](O)(CCl)Cc1ccc(Cl)cc1
C 0.986 -0.402 0.626
H -2.304 2.752 1.652
C -0.796 1.273 1.221
O 0.784 -1.348 -1.521
H 1.018 -3.071 1.347
H 2.316 -2.682 0.179
C 0.455 1.611 -0.798
C 0.205 0.852 0.347
H 0.558 -2.134 -2.029
H -1.256 -2.658 -0.347
C 0.475 -1.616 -0.158
N -0.923 -1.817 0.108
H -1.456 -1.033 -0.246
C -1.262 3.162 -0.173
C 1.251 -2.840 0.314
Cl -2.168 4.603 -0.494
H 2.033 -0.256 0.359
H -0.075 3.353 -1.947
C -1.533 2.425 0.970
Cl 0.821 -4.283 -0.654
H 0.930 -0.638 1.688
H -1.004 0.693 2.110
C -0.272 2.765 -1.063
H 1.218 1.289 -1.491

Harmonic vibrations (cm^-1): 42, 45, 55, 125, 139, 190, 236, 255, 319, 325, 348, 381, 395, 417, 419, 440, 475, 509, 618, 643, 676, 737, 765, 809, 839, 842, 856, 866, 917, 925, 966, 984, 998, 1038, 1076, 1119, 1124, 1165, 1199, 1214, 1235, 1260, 1279, 1308, 1320, 1347, 1359, 1434, 1442, 1472, 1483, 1532, 1621, 1646, 1657, 3058, 3105, 3112, 3178, 3182, 3198, 3212, 3215, 3504, 3592, 3794
Zero-point energy: 118.7 kcal/mol
Entropy at 298.15 K (vibrations below 60 cm^-1 counted as 60): 472.7 J/(mol K)
Rotational constants (GHz): 2.164, 0.222, 0.218

O=C(O[C@H]1CC[C@H]2NCC[C@@H]2OC1)c1ccccc1, C15H19NO3:

38
O=C(O[C@H]1CC[C@H]2NCC[C@@H]2OC1)c1ccccc1
C -2.149 -1.950 -3.703
C 0.237 0.092 -0.038
H 2.146 -0.868 -0.103
H -2.407 -0.961 -4.052
O -0.191 -1.069 -0.784
H -1.263 2.609 0.831
H -0.449 -3.423 -1.165
H 0.338 4.302 2.372
H -1.825 0.403 0.396
C 2.673 2.150 3.061
N 0.772 3.447 2.698
H -0.892 -0.245 1.730
C -1.038 -3.336 -2.065
H -3.147 -2.990 -5.288
H 0.459 0.892 -0.743
H 3.668 1.982 2.657
H 2.407 4.206 3.796
C 0.671 2.378 1.711
C 1.645 1.331 2.265
C -1.388 -2.074 -2.542
C -0.976 -0.825 -1.847
H 2.669 1.850 4.106
C -2.559 -3.086 -4.387
H 1.103 2.683 0.745
C -0.759 1.908 1.497
H 1.242 -1.143 1.398
C 1.515 -0.393 0.645
H -1.277 1.950 2.456
C -1.454 -4.471 -2.751
H -2.532 -5.232 -4.442
O -1.305 0.283 -2.195
H 1.122 0.619 2.913
H 2.710 4.067 2.054
C 2.210 3.602 2.913
C -0.876 0.490 0.923
H -1.187 -5.450 -2.380
O 2.299 0.622 1.226
C -2.212 -4.347 -3.910

Harmonic vibrations (cm^-1): 28, 30, 42, 67, 78, 115, 141, 166, 204, 217, 250, 291, 307, 342, 367, 410, 411, 439, 452, 471, 491, 514, 589, 611, 624, 661, 692, 699, 722, 788, 795, 820, 853, 867, 882, 899, 920, 954, 959, 979, 993, 1001, 1015, 1018, 1029, 1041, 1044, 1049, 1088, 1098, 1105, 1121, 1137, 1143, 1155, 1166, 1175, 1184, 1194, 1212, 1236, 1250, 1269, 1284, 1307, 1314, 1324, 1335, 1338, 1348, 1350, 1352, 1362, 1372, 1403, 1411, 1419, 1429, 1455, 1486, 1489, 1490, 1503, 1513, 1528, 1530, 1633, 1652, 1771, 2937, 2977, 2989, 3008, 3040, 3043, 3081, 3088, 3092, 3103, 3106, 3115, 3136, 3184, 3195, 3205, 3214, 3221, 3529
Zero-point energy: 203.8 kcal/mol
Entropy at 298.15 K (vibrations below 60 cm^-1 counted as 60): 539.2 J/(mol K)
Rotational constants (GHz): 1.337, 0.148, 0.139

C/C(=N/O)[C@H]1CCSC1, C6H11NOS:

20
C/C(=N/O)[C@H]1CCSC1
C -1.383 -0.523 -0.587
H 1.167 0.926 2.113
C 0.204 1.329 1.798
H 0.705 -3.311 -0.032
N -0.059 2.434 -0.262
C 0.054 -0.015 -0.427
O -0.210 2.306 -1.657
H 0.113 2.352 2.152
H -1.903 0.004 -1.383
H 0.466 0.143 -1.424
H 0.460 -1.294 1.265
S -1.252 -2.295 -0.995
H 1.892 -0.949 0.287
H -1.942 -0.407 0.341
C 0.522 -2.391 -0.579
H 1.108 -2.403 -1.497
H -0.572 0.721 2.264
C 0.821 -1.149 0.246
H -0.266 3.224 -1.932
C 0.074 1.296 0.308

Harmonic vibrations (cm^-1): 41, 99, 155, 164, 223, 275, 282, 314, 408, 456, 467, 514, 590, 612, 703, 750, 810, 884, 906, 939, 960, 996, 1034, 1048, 1056, 1084, 1114, 1187, 1234, 1246, 1292, 1301, 1316, 1345, 1373, 1399, 1429, 1485, 1488, 1491, 1498, 1509, 1704, 3038, 3046, 3057, 3065, 3079, 3101, 3102, 3129, 3134, 3149, 3848
Zero-point energy: 105.7 kcal/mol
Entropy at 298.15 K (vibrations below 60 cm^-1 counted as 60): 401.6 J/(mol K)
Rotational constants (GHz): 2.406, 0.879, 0.758

COC(=O)c1ccnc(C)c1, C8H9NO2:

20
COC(=O)c1ccnc(C)c1
H -0.249 -1.101 -2.053
C -0.056 0.048 -0.240
H 0.179 -2.046 3.614
O -0.697 1.300 -2.123
H 0.223 0.874 1.714
H -1.249 2.331 -3.763
C 0.574 -1.257 1.673
H -1.892 2.994 -2.233
C -1.029 2.556 -2.727
C 0.318 -2.298 -0.354
H 1.884 -1.853 3.245
O -0.413 2.405 -0.191
C -0.022 -1.116 -0.998
H 0.900 -0.429 3.627
H 0.358 -3.227 -0.907
H -0.189 3.242 -2.650
C 0.904 -1.395 3.128
N 0.610 -2.381 0.944
C -0.401 1.377 -0.820
C 0.247 -0.024 1.114

Harmonic vibrations (cm^-1): 43, 54, 107, 145, 160, 196, 215, 289, 347, 378, 436, 495, 516, 562, 695, 729, 778, 813, 874, 897, 924, 993, 997, 1020, 1033, 1067, 1128, 1143, 1186, 1221, 1253, 1260, 1316, 1329, 1413, 1439, 1481, 1486, 1494, 1497, 1508, 1518, 1612, 1653, 1785, 3053, 3068, 3125, 3144, 3151, 3177, 3184, 3210, 3230
Zero-point energy: 99.8 kcal/mol
Entropy at 298.15 K (vibrations below 60 cm^-1 counted as 60): 424.8 J/(mol K)
Rotational constants (GHz): 2.733, 0.654, 0.531

C[Si](C)(C)CBc1ccc(Cl)cc1, C10H16BClSi:

29
C[Si](C)(C)CBc1ccc(Cl)cc1
H 1.719 1.059 2.356
C -4.040 0.826 0.117
H -3.730 -0.580 1.704
C -2.329 0.964 -1.544
H 0.515 -0.227 2.326
H -4.134 2.149 -1.565
H 3.964 -0.925 1.693
C 2.829 0.959 -0.727
C -3.326 -0.154 0.798
H 2.111 1.673 -1.131
Si 1.987 -0.329 0.330
H 0.145 0.088 -2.488
B -0.184 -0.428 -1.458
C -3.557 1.392 -1.055
H 0.344 -2.075 -0.047
C 0.804 -1.360 -0.734
C -2.102 -0.562 0.290
C 3.265 -1.477 1.062
H 1.457 -1.898 -1.426
Cl -5.564 1.349 0.746
H 0.296 1.201 1.321
C 1.040 0.503 1.707
H -1.549 -1.324 0.824
H 3.565 1.516 -0.145
H 3.841 -1.975 0.282
H 3.348 0.499 -1.569
H -1.945 1.400 -2.457
C -1.568 -0.015 -0.887
H 2.797 -2.247 1.677

Harmonic vibrations (cm^-1): 15, 28, 47, 92, 129, 154, 157, 169, 176, 191, 202, 216, 238, 256, 305, 308, 362, 414, 448, 491, 583, 616, 639, 675, 676, 688, 701, 712, 725, 752, 780, 820, 835, 848, 852, 871, 872, 896, 970, 982, 993, 1011, 1035, 1070, 1114, 1123, 1146, 1200, 1288, 1289, 1292, 1298, 1312, 1326, 1416, 1442, 1457, 1458, 1459, 1470, 1470, 1476, 1525, 1599, 1631, 2574, 3025, 3026, 3027, 3033, 3093, 3105, 3109, 3110, 3111, 3112, 3113, 3181, 3182, 3211, 3212
Zero-point energy: 145.8 kcal/mol
Entropy at 298.15 K (vibrations below 60 cm^-1 counted as 60): 529.3 J/(mol K)
Rotational constants (GHz): 1.528, 0.239, 0.229